Computed positions (pm), relaxed molecules. Atoms in no particular order

atom x y z
N1 -360.4 408.2 -182.9
H2 -105.3 33.5 -40.4
C3 -317.7 302.5 -202.0
C4 -262.5 169.0 -227.3
C5 115.4 -80.7 80.6
H6 -52.5 -184.3 358.4
C7 -12.3 46.4 -94.2
H8 81.8 132.7 -267.6
C9 10.4 -98.8 171.6
C10 28.6 -170.9 288.4
H11 192.8 8.2 -100.7
H12 355.7 -252.6 251.2
C13 153.3 -226.0 315.9
H14 -86.7 -55.4 151.9
C15 259.4 -209.4 228.2
H16 -326.4 120.5 -301.5
Cl17 176.1 -316.0 461.8
H18 -270.3 111.1 -135.6
H19 -107.1 230.8 -370.0
C20 -121.1 176.1 -277.7
H21 322.2 -123.6 42.8
C22 101.2 -5.6 -44.0
C23 239.6 -136.8 111.5
C24 -14.2 120.8 -218.6

Bonds of each atom but hydrogen, with their lengths:
N1: C3 115.6
C3: N1 115.6, C4 146.7
C4: C3 146.7, H16 109.3, H18 108.7, C20 150.3
C5: C9 140.1, C22 146.2, C23 139.7
C7: H2 108.2, C22 134.6, C24 145.0
C9: C5 140.1, C10 138.5, H14 108.2
C10: H6 108.0, C9 138.5, C13 139.1
C13: C10 139.1, C15 138.7, Cl17 172.9
C15: H12 108.0, C13 138.7, C23 138.9
Cl17: C13 172.9
C20: C4 150.3, H19 108.2, C24 134.1
C22: C5 146.2, C7 134.6, H11 108.6
C23: C5 139.7, C15 138.9, H21 108.2
C24: C7 145.0, H8 108.4, C20 134.1

Double bonds: C7=C22, C20=C24
Triple bond: N1#C3
Aromatic bonds: C5:C9, C5:C23, C9:C10, C10:C13, C13:C15, C15:C23

SMILES: N#CC/C=C\C=C\c1ccc(Cl)cc1

Atoms in the order of the SMILES: N1, C3, C4, C20, C24, C7, C22, C5, C23, C15, C13, Cl17, C10, C9

---

atom x y z
C1 -25.1 -23.8 -350.0
H2 221.4 142.0 221.6
C3 -223.0 -81.0 -223.9
C4 -151.1 -66.4 -105.7
H5 -188.7 181.8 243.5
C6 177.0 45.1 35.4
H7 -201.1 -81.1 -11.0
C8 126.0 -55.1 245.1
H9 -29.3 -170.1 142.9
H10 327.9 7.7 185.5
H11 150.5 15.6 -235.8
H12 232.6 94.9 -42.8
C13 58.9 -16.1 18.1
H14 -69.9 189.7 111.8
C15 -16.1 -30.4 -107.4
H16 94.3 -23.7 344.4
H17 23.1 -8.3 -445.5
C18 5.4 -67.1 150.5
C19 -94.0 142.8 207.4
O20 -110.7 3.2 194.6
C21 224.5 41.8 177.7
H22 -15.9 167.7 279.6
C23 45.5 -9.8 -231.5
H24 172.3 -153.1 255.1
C25 -159.3 -59.5 -345.1
H26 -327.3 -108.8 -222.0
Cl27 -247.8 -78.1 -492.8

Bonds of each atom but hydrogen, with their lengths:
C1: H17 108.1, C23 138.6, C25 139.0
C3: C4 139.1, C25 138.6, H26 108.0
C4: C3 139.1, H7 108.1, C15 139.7
C6: H12 108.1, C13 134.1, C21 150.1
C8: H16 108.9, C18 153.7, C21 153.7, H24 108.8
C13: C6 134.1, C15 146.9, C18 151.6
C15: C4 139.7, C13 146.9, C23 140.1
C18: C8 153.7, H9 109.0, C13 151.6, O20 142.7
C19: H5 108.6, H14 109.2, O20 141.2, H22 109.2
O20: C18 142.7, C19 141.2
C21: H2 109.4, C6 150.1, C8 153.7, H10 109.2
C23: C1 138.6, H11 108.1, C15 140.1
C25: C1 139.0, C3 138.6, Cl27 173.2
Cl27: C25 173.2

Double bond: C6=C13
Aromatic bonds: C1:C23, C1:C25, C3:C4, C3:C25, C4:C15, C15:C23

SMILES: CO[C@@H]1CCC=C1c1ccc(Cl)cc1

Atoms in the order of the SMILES: C19, O20, C18, C8, C21, C6, C13, C15, C4, C3, C25, Cl27, C1, C23